Computed reaction thermochemistry (gas phase, 298.15 K, machine-learned potential, ±0.7 kcal/mol)

reaction: type | heat of reaction (kcal/mol) | ΔG (kcal/mol)
- FC1CCN(Br)C(Cl)C1 + Cl → FC1CCN(Br)CC1 + ClCl: reverse of the chlorination of a saturated carbon | 28.2 | 27.3
- FC1(Cl)CCN(Br)CC1 + Cl → FC1CCN(Br)CC1 + ClCl: reverse of the chlorination of a saturated carbon | 32.0 | 30.9
- FC1CCN(C(F)(F)F)C(Cl)C1 + Cl → FC1CCN(C(F)(F)F)CC1 + ClCl: reverse of the chlorination of a saturated carbon | 30.7 | 30.0
- FC1CCN(C(F)(F)F)CC1Cl + Cl → FC1CCN(C(F)(F)F)CC1 + ClCl: reverse of the chlorination of a saturated carbon | 28.0 | 27.4
- FC1CCN(Cl)C(Cl)C1 + Cl → FC1CCN(Cl)CC1 + ClCl: reverse of the chlorination of a saturated carbon | 31.5 | 30.8
- FC1(Cl)CCN(Cl)CC1 + Cl → FC1CCN(Cl)CC1 + ClCl: reverse of the chlorination of a saturated carbon | 32.3 | 31.5
- FC1CCN(c2ccccc2)CC1Cl + Cl → FC1CCN(c2ccccc2)CC1 + ClCl: reverse of the chlorination of a saturated carbon | 29.3 | 28.8
- O=[N+]([O-])c1ccc(N2CCC(F)CC2)cc1 + O → FC1CCN(c2ccccc2)CC1 + O[N+](=O)[O-]: reverse of the nitration of the aromatic ring with nitric acid | 32.1 | 30.6
- FC1CCN(c2ccccc2Cl)CC1 + Cl → FC1CCN(c2ccccc2)CC1 + ClCl: reverse of the chlorination of the aromatic ring | 28.9 | 28.1
- O=[N+]([O-])c1cccc(N2CCC(F)CC2)c1 + O → FC1CCN(c2ccccc2)CC1 + O[N+](=O)[O-]: reverse of the nitration of the aromatic ring with nitric acid | 31.0 | 29.5